## Conformers, calculated (isolated molecules, atoms numbered as in the SMILES, hydrogens last, ±0.1 kcal/mol)

### O=C(NCS)OCBr

| conformer | shape | energy above the lowest (kcal/mol) |
| --- | --- | --- |
| 1 | O1-C2-N3-C4 11°; C2-N3-C4-S5 75°; N3-C4-S5-H12 -70°; O1-C2-O6-C7 -7°; C2-O6-C7-Br8 -84° | 0.00 |
| 2 | O1-C2-N3-C4 162°; C2-N3-C4-S5 -74°; N3-C4-S5-H12 69°; O1-C2-O6-C7 -10°; C2-O6-C7-Br8 -88° | 1.60 |
| 3 | O1-C2-N3-C4 170°; C2-N3-C4-S5 -78°; N3-C4-S5-H12 72°; O1-C2-O6-C7 8°; C2-O6-C7-Br8 86° | 2.17 |
| 4 | O1-C2-N3-C4 -12°; C2-N3-C4-S5 -74°; N3-C4-S5-H12 72°; O1-C2-O6-C7 0°; C2-O6-C7-Br8 177° | 2.42 |

### O=C(NCS)OC[N+](=O)[O-]

| conformer | shape | energy above the lowest (kcal/mol) |
| --- | --- | --- |
| 1 | O1-C2-N3-C4 13°; C2-N3-C4-S5 79°; N3-C4-S5-H14 -68°; O1-C2-O6-C7 -9°; C2-O6-C7-N8 -78° | 0.00 |
| 2 | O1-C2-N3-C4 -10°; C2-N3-C4-S5 -77°; N3-C4-S5-H14 72°; O1-C2-O6-C7 -8°; C2-O6-C7-N8 -81° | 0.20 |
| 3 | O1-C2-N3-C4 164°; C2-N3-C4-S5 -79°; N3-C4-S5-H14 64°; O1-C2-O6-C7 -9°; C2-O6-C7-N8 -81° | 1.24 |
| 4 | O1-C2-N3-C4 169°; C2-N3-C4-S5 172°; N3-C4-S5-H14 -69°; O1-C2-O6-C7 -10°; C2-O6-C7-N8 -81° | 3.31 |

### O=C(NC[N+](=O)[O-])OCCc1ccccc1

| conformer | shape | energy above the lowest (kcal/mol) |
| --- | --- | --- |
| 1 | O1-C2-N3-C4 -15°; C2-N3-C4-N5 -76°; N3-C4-N5-O6 177°; O1-C2-O8-C9 3°; C2-O8-C9-C10 81° | 0.00 |
| 2 | O1-C2-N3-C4 -16°; C2-N3-C4-N5 -76°; N3-C4-N5-O6 -4°; O1-C2-O8-C9 0°; C2-O8-C9-C10 -83° | 0.19 |
| 3 | O1-C2-N3-C4 -164°; C2-N3-C4-N5 79°; N3-C4-N5-O6 11°; O1-C2-O8-C9 2°; C2-O8-C9-C10 85° | 0.39 |
| 4 | O1-C2-N3-C4 16°; C2-N3-C4-N5 76°; N3-C4-N5-O6 5°; O1-C2-O8-C9 3°; C2-O8-C9-C10 79° | 0.46 |

### O=C(NC[N+](=O)[O-])OCCl

| conformer | shape | energy above the lowest (kcal/mol) |
| --- | --- | --- |
| 1 | O1-C2-N3-C4 169°; C2-N3-C4-N5 -71°; N3-C4-N5-O6 -5°; O1-C2-O8-C9 5°; C2-O8-C9-Cl10 86° | 0.00 |
| 2 | O1-C2-N3-C4 -15°; C2-N3-C4-N5 -76°; N3-C4-N5-O6 -3°; O1-C2-O8-C9 0°; C2-O8-C9-Cl10 -178° | 0.48 |
| 3 | O1-C2-N3-C4 165°; C2-N3-C4-N5 -70°; N3-C4-N5-O6 -4°; O1-C2-O8-C9 -7°; C2-O8-C9-Cl10 -86° | 0.56 |
| 4 | O1-C2-N3-C4 -165°; C2-N3-C4-N5 70°; N3-C4-N5-O6 0°; O1-C2-O8-C9 2°; C2-O8-C9-Cl10 -175° | 1.75 |

### O=C(NCc1ccccc1)OCC1CC1

| conformer | shape | energy above the lowest (kcal/mol) |
| --- | --- | --- |
| 1 | O1-C2-N3-C4 -10°; C2-N3-C4-C5 -95°; N3-C4-C5-C6 -136°; O1-C2-O11-C12 8°; C2-O11-C12-C13 92° | 0.00 |
| 2 | O1-C2-N3-C4 12°; C2-N3-C4-C5 88°; N3-C4-C5-C6 -76°; O1-C2-O11-C12 6°; C2-O11-C12-C13 94° | 0.09 |
| 3 | O1-C2-N3-C4 13°; C2-N3-C4-C5 86°; N3-C4-C5-C6 -77°; O1-C2-O11-C12 -2°; C2-O11-C12-C13 -77° | 0.19 |
| 4 | O1-C2-N3-C4 -13°; C2-N3-C4-C5 -89°; N3-C4-C5-C6 -107°; O1-C2-O11-C12 -2°; C2-O11-C12-C13 -78° | 0.24 |
| 5 | O1-C2-N3-C4 -11°; C2-N3-C4-C5 -91°; N3-C4-C5-C6 69°; O1-C2-O11-C12 -1°; C2-O11-C12-C13 177° | 0.58 |

### O=C(NCc1ccccc1)OCCO

| conformer | shape | energy above the lowest (kcal/mol) |
| --- | --- | --- |
| 1 | O1-C2-N3-C4 -13°; C2-N3-C4-C5 -89°; N3-C4-C5-C6 74°; O1-C2-O11-C12 -7°; C2-O11-C12-C13 79°; hydrogen bond O14-H···O1 1.87 Å | 0.00 |
| 2 | O1-C2-N3-C4 -14°; C2-N3-C4-C5 -87°; N3-C4-C5-C6 -101°; O1-C2-O11-C12 -6°; C2-O11-C12-C13 75°; hydrogen bond O14-H···O1 1.87 Å | 0.01 |
| 3 | O1-C2-N3-C4 -8°; C2-N3-C4-C5 -89°; N3-C4-C5-C6 76°; O1-C2-O11-C12 6°; C2-O11-C12-C13 -77°; hydrogen bond O14-H···O1 1.88 Å | 0.04 |
| 4 | O1-C2-N3-C4 14°; C2-N3-C4-C5 87°; N3-C4-C5-C6 -76°; O1-C2-O11-C12 0°; C2-O11-C12-C13 -85° | 1.15 |
| 5 | O1-C2-N3-C4 -12°; C2-N3-C4-C5 -87°; N3-C4-C5-C6 -101°; O1-C2-O11-C12 -2°; C2-O11-C12-C13 -180° | 1.21 |